## Computed electron affinities of radicals (isolated molecules, 298.15 K, from a machine-learned potential, ±1.9 kJ/mol)

radical: anion, electron affinity (kJ/mol)
C#Cc1nc([NH])cs1: C#Cc1nc([NH-])cs1, 172.8
COB[CH]S(C)(=O)=O: COB[CH-]S(C)(=O)=O, 285.5
[C]#Cc1nc(N)cs1: [C-]#Cc1nc(N)cs1, 318.0